Bond dissociation enthalpies of NCC1CC(=O)N(C(=O)O)C1 (computed, isolated molecules, 298.15 K, ±0.5 kcal/mol):

bond: radicals formed | bond dissociation enthalpy (kcal/mol)
O-H: NCC1CC(=O)N(C([O])=O)C1 + [H] | 115.0
C-O: NCC1CC(=O)N([C]=O)C1 + [OH] | 113.7
C-N: NCC1C[N]C(=O)C1 + O=[C]O | 107.1
N-H: [NH]CC1CC(=O)N(C(=O)O)C1 + [H] | 99.8
C-H: NC[C]1CC(=O)N(C(=O)O)C1 + [H] | 97.1
C-H: NCC1[CH]N(C(=O)O)C(=O)C1 + [H] | 96.6
C-H: NCC1[CH]C(=O)N(C(=O)O)C1 + [H] | 94.5
C-H: N[CH]C1CC(=O)N(C(=O)O)C1 + [H] | 92.3
C-N: [NH2] + [CH2]C1CC(=O)N(C(=O)O)C1 | 86.9
C-C: [CH2]N + O=C(O)N1C[CH]CC1=O | 81.2